# Geometry (computed, gas phase, Å, at the energy minimum)

## CO[C@@](O)(CO)CF, C4H9FO3

Rotational constants (GHz): 2.448, 1.733, 1.409

17
C4H9FO3
H -0.377 -0.604 2.250
H -0.989 -1.436 -1.620
H -1.502 -1.167 0.997
C -1.300 -0.393 -1.573
O 0.826 -1.350 0.069
H -1.420 -0.006 -2.579
H 0.758 1.903 0.790
H 1.908 1.262 -1.093
H 1.688 -1.168 -0.324
C -0.851 -0.350 1.303
O -0.306 0.407 -0.951
C 0.215 -0.104 0.251
C 1.241 0.932 0.681
O 2.295 0.966 -0.264
H -2.253 -0.312 -1.047
F -1.614 0.787 1.479
H 1.681 0.634 1.630

## CO[C@@](O)(CO)CP(C)C, C6H15O3P

Rotational constants (GHz): 1.683, 0.684, 0.620

25
C6H15O3P
P 0.969 -0.686 1.489
H -1.093 0.324 0.670
H 2.292 -0.072 -0.987
O 1.723 0.300 -2.894
H -2.320 0.048 -1.701
H 1.120 1.057 3.183
C 0.596 0.105 3.105
H -0.474 0.273 3.239
H 0.246 -1.198 -2.260
H -2.444 1.621 -2.516
C -0.035 0.457 0.431
H -2.345 1.555 -0.749
C -0.175 -2.114 1.605
H 1.838 1.622 -1.289
H 0.953 -0.539 3.908
H -1.180 -1.801 1.896
C -2.005 1.091 -1.676
H 0.238 1.482 0.693
H 0.206 -2.816 2.346
H -0.223 -2.613 0.640
C 1.598 0.580 -1.510
O -0.158 -1.039 -1.398
H 1.099 0.879 -3.341
O -0.599 1.202 -1.821
C 0.174 0.282 -1.062